**Vibrations, computed (gas phase, harmonic)**

CC(=O)c1ccc([C@@H](c2ccccn2)C(F)F)c(CCCl)c1, C17H16ClF2NO

Vibrational wavenumbers, cm⁻¹: 26, 32, 35, 43, 48, 64, 70, 82, 124, 128, 159, 175, 182, 193, 214, 264, 277, 318, 348, 358, 402, 408, 410, 477, 483, 491, 532, 543, 573, 577, 609, 628, 644, 675, 691, 705, 755, 762, 774, 840, 865, 887, 903, 906, 910, 946, 967, 982, 984, 1008, 1013, 1014, 1042, 1048, 1066, 1073, 1099, 1108, 1121, 1129, 1154, 1166, 1181, 1190, 1222, 1226, 1242, 1270, 1274, 1302, 1305, 1327, 1339, 1348, 1360, 1372, 1382, 1397, 1429, 1440, 1474, 1478, 1488, 1493, 1497, 1510, 1540, 1619, 1622, 1642, 1658, 1746, 3045, 3046, 3091, 3099, 3103, 3117, 3146, 3166, 3166, 3178, 3186, 3190, 3195, 3201, 3213, 3216
Zero-point energy: 779 kJ/mol
Entropy at 298.15 K (vibrations below 60 cm^-1 counted as 60): 626.9 J/(mol K)
Rotational constants (GHz): 0.332, 0.179, 0.140

CC(=O)c1ccc(C)c(CNO)c1, C10H13NO2

Vibrational wavenumbers, cm⁻¹: 44, 54, 99, 106, 133, 144, 168, 181, 236, 290, 312, 324, 327, 358, 406, 452, 497, 521, 575, 611, 655, 692, 739, 776, 836, 896, 908, 950, 974, 977, 993, 1021, 1047, 1054, 1064, 1097, 1121, 1163, 1204, 1239, 1256, 1296, 1315, 1336, 1364, 1380, 1392, 1415, 1454, 1478, 1488, 1490, 1492, 1505, 1526, 1538, 1622, 1659, 1744, 3032, 3038, 3048, 3096, 3108, 3119, 3136, 3167, 3177, 3188, 3202, 3469, 3838
Zero-point energy: 566 kJ/mol
Entropy at 298.15 K (vibrations below 60 cm^-1 counted as 60): 479.0 J/(mol K)
Rotational constants (GHz): 1.348, 0.453, 0.352